A distorted molecule: computed positions (Å), relaxed positions (Å), forces (meV/Å, ±9) and work on the way back, half of force times distance (meV); atoms in the order of the SMILES, hydrogens last

O=C1NC(=O)[C@@H]([N+](=O)[O-])[C@@H]1CF:

{"atoms": ["O", "C", "N", "C", "O", "C", "N", "O", "O", "C", "C", "F", "H", "H", "H", "H", "H"],
 "positions": [[0.926, 1.717, 1.905], [0.57, 1.216, 0.875], [0.358, 1.88, -0.32], [-0.09, 1.087, -1.354], [-0.28, 1.422, -2.488], [-0.329, -0.306, -0.759], [0.461, -1.162, -1.533], [1.533, -1.278, -1.726], [-0.417, -2.095, -2.235], [0.289, -0.264, 0.634], [-0.58, -0.844, 1.723], [-1.827, -0.24, 1.665], [0.539, 2.866, -0.433], [-1.393, -0.521, -0.755], [1.256, -0.769, 0.626], [-0.148, -0.636, 2.699], [-0.721, -1.915, 1.591]],
 "relaxed_positions": [[0.926, 1.717, 1.905], [0.57, 1.216, 0.875], [0.358, 1.88, -0.32], [-0.09, 1.087, -1.354], [-0.28, 1.422, -2.488], [-0.329, -0.306, -0.759], [0.314, -1.318, -1.65], [1.533, -1.278, -1.726], [-0.417, -2.095, -2.235], [0.289, -0.264, 0.634], [-0.58, -0.844, 1.723], [-1.827, -0.24, 1.665], [0.539, 2.866, -0.433], [-1.393, -0.521, -0.755], [1.256, -0.769, 0.626], [-0.148, -0.636, 2.699], [-0.721, -1.915, 1.591]],
 "forces": [[8.0, 20.0, -13.0], [19.0, 5.0, 151.0], [48.0, 105.0, -33.0], [-284.0, 723.0, 198.0], [61.0, -99.0, 94.0], [445.0, 2072.0, 1713.0], [-13709.0, -7029.0, -4630.0], [10971.0, 884.0, -266.0], [2259.0, 3324.0, 2645.0], [-171.0, 490.0, 467.0], [-31.0, -45.0, 26.0], [48.0, 9.0, -38.0], [5.0, -8.0, 6.0], [308.0, -461.0, -391.0], [12.0, -9.0, 84.0], [12.0, 7.0, 5.0], [-1.0, 11.0, -16.0]],
 "work": [[0.0], [0.0], [0.0], [0.0], [0.0], [0.0], [1827.0], [0.0], [0.0], [0.0], [0.0], [0.0], [0.0], [0.0], [0.0], [0.0], [0.0]]}

Sum of the work: 1827 meV. Energy above the relaxed shape: 2021 meV